# Reaction energies, calculated (gas phase, 298.15 K, ±1.8 to 6 kJ/mol)

| reaction | type | heat of reaction (kJ/mol) |
| --- | --- | --- |
| O=C1CC(C2CC2)CN1O + hydrogen ([H][H]) → CC(C)C1CC(=O)N(O)C1 | opening of the three-membered ring with hydrogen | -158 |
| O=C1CC(C2CC2)CN1O + hydrogen ([H][H]) → CCCC1CC(=O)N(O)C1 | opening of the three-membered ring with hydrogen | -151 |
| CCCc1cccc(C=O)c1 + chlorine (ClCl) → CCCc1cccc(C=O)c1Cl + hydrogen chloride (Cl) | chlorination of the aromatic ring | -115 |
| CCCc1cccc(C=O)c1 + water (O) → CCCc1cccc(C(O)O)c1 | hydration of the carbonyl group | -13 |
| SC=C=CCS + hydrogen ([H][H]) → SC=CCCS | hydrogenation of the C=C bond | -173 |
| SC=C=CCS + water (O) → OC(C=CS)CS | addition of water to the C=C bond | -100 |
| CC#CCC(N)=O + methane (C) → CC#CC + acetamide (CC(N)=O) | exchange of groups with methane | 11 |
| CC#CCC(N)=O + methane (C) → propyne (C#CC) + CCC(N)=O | exchange of groups with methane | 27 |
| CNc1cnc2c(c1)SC([N+](=O)[O-])CC2(C)C(=O)Nc1nccs1 + nitric acid (O[N+](=O)[O-]) → CNc1cnc2c(c1)SC([N+](=O)[O-])CC2(C)C(=O)Nc1ncc([N+](=O)[O-])s1 + water (O) | nitration of the aromatic ring with nitric acid | -104 |
| CNc1cnc2c(c1)SC([N+](=O)[O-])CC2(C)C(=O)Nc1nccs1 + chlorine (ClCl) → CNc1cnc2c(c1)SC([N+](=O)[O-])C(Cl)C2(C)C(=O)Nc1nccs1 + hydrogen chloride (Cl) | chlorination of a saturated carbon | -108 |
| C=CCC(O)(C#N)C[Si](C)(C)C + hydrogen chloride (Cl) → CC(Cl)CC(O)(C#N)C[Si](C)(C)C | addition of hydrogen chloride to the C=C bond | -68 |
| C=CCC(O)(C#N)C[Si](C)(C)C + hydrogen chloride (Cl) → C[Si](C)(C)CC(O)(C#N)CCCCl | addition of hydrogen chloride to the C=C bond | -58 |